Deprotonation enthalpies, calculated (gas phase, 298.15 K, from a machine-learned potential, ±2 kJ/mol)

NCC(CCl)c1ccc(C(F)(F)F)cc1

ion formed	atom	deprotonation enthalpy (kJ/mol)
[NH-]CC(CCl)c1ccc(C(F)(F)F)cc1	N	1579

OC(O)(CCl)CC1CO1

ion formed	atom	deprotonation enthalpy (kJ/mol)
[O-]C(O)(CCl)CC1CO1	O	1465

CCc1cc(Br)nc(S)n1

ion formed	atom	deprotonation enthalpy (kJ/mol)
CCc1cc(Br)nc([S-])n1	S	1392

C=CC(C)OS(C)(=O)=O

ion formed	atom	deprotonation enthalpy (kJ/mol)
C=CC(C)OS([CH2-])(=O)=O	C	1514

COC(=O)N1CCC(C=O)CC1=O

ion formed	atom	deprotonation enthalpy (kJ/mol)
COC(=O)N1CC[C-](C=O)CC1=O	C	1468
COC(=O)N1CCC(C=O)[CH-]C1=O	C	1470

O=C1CC(CCO)N1

ion formed	atom	deprotonation enthalpy (kJ/mol)
O=C1CC(CCO)[N-]1	N	1455
O=C1[CH-]C(CCO)N1	C	1533

COc1cccc2ccc(S)cc12

ion formed	atom	deprotonation enthalpy (kJ/mol)
COc1cccc2ccc([S-])cc12	S	1414

CCCOc1cccc(O)c1

ion formed	atom	deprotonation enthalpy (kJ/mol)
CCCOc1cccc([O-])c1	O	1457

Cc1cccc(CCN)c1

ion formed	atom	deprotonation enthalpy (kJ/mol)
Cc1cccc(CC[NH-])c1	N	1643

CS(=O)(=O)C1CCC(C(=O)O)C1

ion formed	atom	deprotonation enthalpy (kJ/mol)
CS(=O)(=O)C1CCC(C(=O)[O-])C1	O	1388
CS(=O)(=O)C1CC[C-](C(=O)O)C1	C	1504
CS(=O)(=O)[C-]1CCC(C(=O)O)C1	C	1512
[CH2-]S(=O)(=O)C1CCC(C(=O)O)C1	C	1520